Computed conformers of COCCC[C@H](Cl)OC (gas phase, atoms numbered as in the SMILES, hydrogens last, ±0.4 kJ/mol)

conformer	shape	energy above the lowest (kJ/mol)
1	C1-O2-C3-C4 -179°; O2-C3-C4-C5 -53°; C3-C4-C5-C6 -51°; C4-C5-C6-Cl7 -57°; C5-C6-O8-C9 -169°	0.00
2	C1-O2-C3-C4 -179°; O2-C3-C4-C5 -69°; C3-C4-C5-C6 72°; C4-C5-C6-Cl7 -177°; C5-C6-O8-C9 -167°	0.15
3	C1-O2-C3-C4 -179°; O2-C3-C4-C5 -60°; C3-C4-C5-C6 -177°; C4-C5-C6-Cl7 68°; C5-C6-O8-C9 -170°	1.00
4	C1-O2-C3-C4 70°; O2-C3-C4-C5 46°; C3-C4-C5-C6 52°; C4-C5-C6-Cl7 179°; C5-C6-O8-C9 -171°	4.39
5	C1-O2-C3-C4 -174°; O2-C3-C4-C5 57°; C3-C4-C5-C6 70°; C4-C5-C6-Cl7 59°; C5-C6-O8-C9 -169°	4.85